# Enthalpies of isomers, calculated (gas phase, 298.15 K, ±3 kJ/mol)

## C11H13N3O3

isomer: ΔH relative to the lowest isomer listed (kJ/mol)
Cc1cc([N+](=O)[O-])c(CCO)c(C#N)c1CN: 23.3
CN(C)/C=N/C(=O)Cc1ccc([N+](=O)[O-])cc1: 0.0
CN(C)[C@](O)(C#N)Cc1ccc([N+](=O)[O-])cc1: 65.3

## C9H13NO3

CC(=O)O[C@H]1NC(=O)[C@@H]1C1CCC1: 0.0
C=C[C@H](N/C=C\CC(C)=O)C(=O)O: 23.8
CC(C)(C)COC(=O)c1ccno1: 58.7
COC(=O)[C@](O)(C#N)CC1CCC1: 52.9
C=C/C=C(\C(=O)C(=O)OC)N(C)C: 119.7
COC(=O)[C@H]1NC(=O)[C@H]1C1CCC1: 35.1